**Calculated enthalpies of isomers (gas phase, 298.15 K, ±0.18 kcal/mol)**

C5H8FN

| isomer | ΔH relative to the lowest isomer listed (kcal/mol) |
| --- | --- |
| C=C[C@@H]1N[C@@H]1CF | 0.0 |
| C=C[C@@H]1N[C@H]1CF | 0.2 |

C6H10ClN

| isomer | ΔH relative to the lowest isomer listed (kcal/mol) |
| --- | --- |
| NC/C=C(\Cl)C1CC1 | 0.0 |
| NC/C=C(/Cl)C1CC1 | 1.8 |

C11H19FO2

| isomer | ΔH relative to the lowest isomer listed (kcal/mol) |
| --- | --- |
| CO[C@@H]1CC[C@@H]2CC[C@](F)(CCO)[C@H]21 | 5.1 |
| CO[C@@H]1CC[C@@H]2CC[C@](F)(CCO)[C@@H]21 | 0.0 |
| CO[C@@H]1CC[C@H]2CC[C@@](F)(CCO)[C@@H]21 | 8.0 |
| CO[C@@H]1CC[C@@H]2CC[C@@](F)(CCO)[C@@H]21 | 0.2 |